**Calculated conformers (isolated molecules, atoms numbered as in the SMILES, hydrogens last, ±0.1 kcal/mol)**

**NC[C@H]1C[C@@H](C(F)(F)F)C(=O)O1**

| conformer | shape | ΔE (kcal/mol) |
| --- | --- | --- |
| 1 | H13-N1-C2-C3 -71°; N1-C2-C3-C4 -56°; C4-C5-C6-F7 -175° | 0.00 |
| 2 | H13-N1-C2-C3 65°; N1-C2-C3-C4 177°; C4-C5-C6-F7 -176° | 0.42 |
| 3 | H13-N1-C2-C3 56°; N1-C2-C3-C4 -178°; C4-C5-C6-F7 -175° | 0.88 |
| 4 | H13-N1-C2-C3 65°; N1-C2-C3-C4 -60°; C4-C5-C6-F7 -176° | 1.01 |
| 5 | H13-N1-C2-C3 -79°; N1-C2-C3-C4 64°; C4-C5-C6-F7 -56° | 1.40 |

**N#CN(N)c1ccccc1O**

| conformer | shape | ΔE (kcal/mol) |
| --- | --- | --- |
| 1 | C2-N3-N4-H12 -58°; C2-N3-C5-C6 5°; C9-C10-O11-H18 160° | 0.00 |
| 2 | C2-N3-N4-H12 143°; C2-N3-C5-C6 20°; C9-C10-O11-H18 -5° | 3.03 |
| 3 | C2-N3-N4-H12 142°; C2-N3-C5-C6 -87°; C9-C10-O11-H18 6° | 4.70 |

**C#CCc1cc(P(C)C)[nH]n1**

| conformer | shape | ΔE (kcal/mol) |
| --- | --- | --- |
| 1 | C2-C3-C4-C5 19°; C5-C6-P7-C8 52° | 0.00 |
| 2 | C2-C3-C4-C5 -27°; C5-C6-P7-C8 48° | 0.02 |
| 3 | C2-C3-C4-C5 -29°; C5-C6-P7-C8 -123° | 1.28 |
| 4 | C2-C3-C4-C5 -36°; C5-C6-P7-C8 -139° | 1.30 |

**c1ccc(Oc2nc[nH]n2)cc1**

| conformer | shape | ΔE (kcal/mol) |
| --- | --- | --- |
| 1 | C3-C4-O5-C6 126°; C4-O5-C6-N7 173° | 0.00 |
| 2 | C3-C4-O5-C6 -1°; C4-O5-C6-N7 0° | 1.11 |

**O=C=C(CC(F)F)c1ccc(Cl)cc1**

| conformer | shape | ΔE (kcal/mol) |
| --- | --- | --- |
| 1 | C2-C3-C4-C5 -103°; C3-C4-C5-F6 -174°; C2-C3-C8-C9 4° | 0.00 |
| 2 | C2-C3-C4-C5 -84°; C3-C4-C5-F6 -58°; C2-C3-C8-C9 163° | 0.93 |
| 3 | C2-C3-C4-C5 21°; C3-C4-C5-F6 -62°; C2-C3-C8-C9 166° | 1.10 |

**O=C(O)c1ncoc1F**

| conformer | shape | ΔE (kcal/mol) |
| --- | --- | --- |
| 1 | O1-C2-O3-H10 -180°; O1-C2-C4-N5 -180°; hydrogen bond O3-H···N5 2.16 Å | 0.00 |
| 2 | O1-C2-O3-H10 0°; O1-C2-C4-N5 179° | 0.23 |
| 3 | O1-C2-O3-H10 0°; O1-C2-C4-N5 0° | 0.49 |
| 4 | O1-C2-O3-H10 -180°; O1-C2-C4-N5 0° | 5.82 |